# Computed enthalpies of isomers (gas phase, 298.15 K)

## C8H14S (±0.4 kcal/mol)

isomer,relative enthalpy (kcal/mol)
C=CCCSCC(=C)C,0.0
CSC=C=CC(C)(C)C,6.5
CC(C)(C)CC#CCS,6.8
CSC/C=C/CC1CC1,8.0
CC#CCSCC(C)C,9.6
CSCC#CCC(C)C,10.2
C#CCCCCCSC,15.0
C1CC1CSCC1CC1,16.8

## C6H13BO5S (±0.2 kcal/mol)

isomer,relative enthalpy (kcal/mol)
C[C@H](C[S@@](C)=O)OC(=O)CB(O)O,0.0
C[C@H](C[S@](C)=O)OC(=O)CB(O)O,2.3

## C8H11O2P (±0.5 kcal/mol)

isomer,relative enthalpy (kcal/mol)
CP(C)(=O)c1cccc(O)c1,0.0
C=Cc1ccc(P(C)(C)=O)o1,26.7
CC(=O)c1ccc(P(C)C)o1,45.8
CC(=O)C[P@H]Cc1ccco1,53.8
CC(=O)CC[P@H]c1ccco1,56.6
OC[P@H]COc1ccccc1,59.6
C#C/C(O)=C/C(=O)CP(C)C,77.5
C#C/C=C/C(=O)OCP(C)C,82.7

## C16H12BrN (±0.8 kcal/mol)

isomer,relative enthalpy (kcal/mol)
Brc1ccc2ccc(Cc3ccccc3)nc2c1,0.0
Brc1ccc2ccc(Cc3ccccc3)cc2n1,0.3

## C11H9ClO3 (±0.2 kcal/mol)

isomer,relative enthalpy (kcal/mol)
O=C/C(O)=C/C(=O)Cc1ccc(Cl)cc1,0.0
O=C/C(O)=C\C(=O)Cc1ccc(Cl)cc1,4.5

## C15H20N2O (±0.3 kcal/mol)

isomer,relative enthalpy (kcal/mol)
Cc1ccc(NC(=O)N[C@H]2C[C@@H]3CC[C@@H]3C2)cc1,0.0
Cc1ccc(NC(=O)N[C@@H]2C[C@@H]3CC[C@@H]3C2)cc1,0.6